**Heats of reaction, computed (isolated molecules, 298.15 K, machine-learned potential, ±0.03 eV)**

reaction: type | heat of reaction (eV) | Gibbs energy of reaction (eV)
CCCC(=O)OC(C)CCc1ccccc1 + chlorine, ClCl = CCCC(=O)OC(C)CC(Cl)c1ccccc1 + hydrogen chloride, Cl: chlorination of a saturated carbon | -1.289 | -1.277
CCCC(=O)OC(C)CCc1ccccc1 + chlorine, ClCl = CCCC(=O)OC(C)CCc1ccccc1Cl + hydrogen chloride, Cl: chlorination of the aromatic ring | -1.348 | -1.307
CCCC(=O)OC(C)CCc1ccccc1 + methane, C = CC(=O)OC(C)CCc1ccccc1 + propane, CCC: exchange of groups with methane | 0.118 | -0.009
CCCC(=O)OC(C)CCc1ccccc1 + water, O = CC(O)CCc1ccccc1 + CCCC(=O)O: hydrolysis of the C(=O)-O bond | 0.188 | 0.066
CCCC(=O)OC(C)CCc1ccccc1 + nitric acid, O[N+](=O)[O-] = CCCC(=O)OC(C)CCc1ccc([N+](=O)[O-])cc1 + water, O: nitration of the aromatic ring with nitric acid | -1.324 | -1.296
CCCC(=O)OC(C)CCc1ccccc1 + chlorine, ClCl = CCCC(=O)OC(C)CCc1cccc(Cl)c1 + hydrogen chloride, Cl: chlorination of the aromatic ring | -1.303 | -1.285
CCCC(=O)OC(C)CCc1ccccc1 + nitric acid, O[N+](=O)[O-] = CCCC(=O)OC(C)CCc1ccccc1[N+](=O)[O-] + water, O: nitration of the aromatic ring with nitric acid | -1.203 | -1.140
CCCC(=O)OC(C)CCc1ccccc1 + chlorine, ClCl = CCC(Cl)C(=O)OC(C)CCc1ccccc1 + hydrogen chloride, Cl: chlorination of a saturated carbon | -1.222 | -1.189
CC(C)C1CCCCC1C#N + methane, C = CC1CCCCC1C#N + propane, CCC: exchange of groups with methane | 0.121 | 0.042
CC(C)C1CCCCC1C#N + methane, C = hydrogen cyanide, C#N + CC(C)C1CCCCC1C: exchange of groups with methane | 0.505 | 0.495
CC(C)C1CCCCC1C#N + water, O = CC(C)C1CCCCC1C(N)=O: addition of water to the C≡N bond | -0.693 | -0.229
CC(C)C1CCCCC1C#N + chlorine, ClCl = CC(C)C1CCCCC1(Cl)C#N + hydrogen chloride, Cl: chlorination of a saturated carbon | -1.118 | -1.072
CC(C)C1CCCCC1C#N + chlorine, ClCl = CC(C)C1C(Cl)CCCC1C#N + hydrogen chloride, Cl: chlorination of a saturated carbon | -1.282 | -1.236
CC(=O)OC1CCC(=O)C(CN)C1 + chlorine, ClCl = CC(=O)OC1CCC(=O)C(C(N)Cl)C1 + hydrogen chloride, Cl: chlorination of a saturated carbon | -1.463 | -1.432
CC(=O)OC1CCC(=O)C(CN)C1 + methylamine, CN = CN=C1CCC(OC(C)=O)CC1CN + water, O: imine formation with methylamine | -0.010 | 0.047
CC(=O)OC1CCC(=O)C(CN)C1 + water, O = acetic acid, CC(=O)O + NCC1CC(O)CCC1=O: hydrolysis of the C(=O)-O bond | 0.167 | 0.101
CC(=O)OC1CCC(=O)C(CN)C1 + hydrogen, [H][H] = CC(=O)OC1CCC(O)C(CN)C1: hydrogenation of the C=O bond | -0.642 | -0.260
CC(=O)OC1CCC(=O)C(CN)C1 + methane, C = ethane, CC + NCC1CC(OC=O)CCC1=O: exchange of groups with methane | 0.563 | 0.526
CC(=O)OC1CCC(=O)C(CN)C1 + hydroxylamine, NO = CC(=O)OC1CCC(=NO)C(CN)C1 + water, O: oxime formation | -0.424 | -0.359
CC(=O)OC1CCC(=O)C(CN)C1 + water, O = CC(=O)OC1CCC(O)(O)C(CN)C1: hydration of the carbonyl group | -0.421 | 0.109
CC(=O)OC1CCC(=O)C(CN)C1 + methanol, CO = COC1(O)CCC(OC(C)=O)CC1CN: addition of methanol to the carbonyl group | -0.339 | 0.218